Geometry, calculated (isolated molecules, Å, at the energy minimum)

17
C7H8OS
O -0.444 0.088 1.652
C -0.125 -0.500 0.625
C 0.240 2.489 -1.718
H -0.699 -1.210 3.049
H 1.165 0.034 -0.978
C -0.165 -2.833 1.541
H -0.512 -0.111 -1.430
C 0.468 3.059 -2.755
H -1.040 1.983 -0.134
H -0.023 -3.887 1.336
C 0.018 -1.954 0.534
C 0.150 0.268 -0.648
H 0.639 2.130 0.310
C -0.027 1.770 -0.474
S -0.611 -2.545 3.183
H 0.666 3.572 -3.663
H 0.300 -2.353 -0.431
SMILES: C#CCCC(=O)/C=C\S

22
C11H8O3
C 1.204 -0.836 2.944
C -0.277 0.127 1.241
H 0.495 -0.425 3.654
C -0.417 0.339 -2.343
H -0.125 0.196 -3.368
H 2.600 -1.608 0.722
C 1.704 -1.054 0.481
C 0.880 -0.589 1.534
H 2.401 -1.625 4.479
O -1.646 1.026 -0.568
C -1.528 1.001 -1.931
H -4.145 2.609 -2.635
C -2.556 1.655 -2.745
C 2.261 -1.503 3.416
H -0.925 0.495 2.023
H 2.047 -1.189 -1.629
C 0.236 -0.102 -1.148
H 3.009 -1.941 2.770
C 1.401 -0.823 -0.844
C -0.565 0.350 -0.097
O -2.526 1.685 -3.949
O -3.529 2.212 -2.006
SMILES: C=Cc1ccc2cc(C(=O)O)oc2c1

24
C8H14O2
H 0.058 0.033 -2.285
O 2.556 0.494 -2.240
C 0.823 0.363 1.066
H 1.713 0.166 1.666
H -0.559 -0.197 2.639
C -1.594 -0.223 0.751
C 1.103 0.054 -0.402
H 3.300 1.011 -2.551
C -1.323 -0.539 -0.724
C 2.267 0.880 -0.903
H -1.894 0.833 0.809
H 1.387 -1.001 -0.488
O -2.771 -1.774 2.169
C -0.353 -0.449 1.599
H -0.107 -1.513 1.580
H -3.702 -0.880 0.632
C -0.149 0.280 -1.245
H -0.408 1.344 -1.211
H 2.005 1.943 -0.857
H 3.137 0.716 -0.259
H 0.601 1.431 1.168
H -2.217 -0.348 -1.322
H -1.095 -1.605 -0.819
C -2.778 -1.018 1.227
SMILES: O=C[C@@H]1CC[C@@H](CO)CC1

27
C13H10N4
C -0.552 2.379 -2.575
N 0.225 -3.278 3.482
H 2.981 -3.164 1.731
C 0.814 -0.735 -0.797
N -0.058 3.615 -2.684
H -1.493 -0.031 -2.247
C -1.401 0.391 -1.244
H 0.524 5.270 -1.611
H -2.017 -0.905 1.080
C -0.549 -2.521 2.748
C -0.608 2.577 -0.232
C 0.127 4.266 -1.538
C 1.172 -2.118 1.137
C -0.996 -1.073 0.760
H -1.558 -2.388 3.121
N -0.123 3.814 -0.308
C -0.855 1.791 -1.356
C 1.950 -2.948 1.984
H 1.177 -0.272 -1.706
H -2.405 0.418 -0.818
H 2.671 -1.703 -0.366
C 1.650 -1.527 -0.054
C -0.526 -0.499 -0.397
C -0.150 -1.890 1.540
H -0.805 2.193 0.763
H -0.711 1.840 -3.503
N 1.516 -3.499 3.088
SMILES: c1ncc(Cc2ccc3cnncc3c2)cn1

31
C11H14N4OS
H -2.291 -0.999 -2.321
N -0.944 -1.115 0.714
N -2.435 -2.197 -0.522
C 1.852 -0.546 -0.497
H -1.840 -2.556 2.573
C -1.937 -1.170 -1.323
N -0.281 0.616 -0.813
H -1.597 1.399 -2.225
C -0.405 2.818 1.499
H 3.777 -1.445 -0.237
H 3.487 2.724 0.710
C 3.042 1.804 0.357
N -1.976 -3.033 1.690
H -0.224 0.513 -2.931
C -1.020 -0.527 -0.534
C 1.683 1.802 0.040
H -3.211 -4.457 1.715
C 1.086 0.616 -0.417
H 4.852 0.665 0.509
H -1.010 1.986 1.153
C 3.803 0.647 0.250
C -1.802 -2.100 0.660
C 3.200 -0.535 -0.165
H -3.209 -2.805 -0.712
H -1.033 3.686 1.685
C -0.532 1.190 -2.125
O -3.324 -3.504 1.672
S 0.774 3.309 0.220
H 0.013 2.125 -2.211
H 1.378 -1.461 -0.824
H 0.123 2.549 2.410
SMILES: CSc1ccccc1N(C)c1c[nH]c(NO)n1